Conformers (calculated, gas phase, atoms numbered as in the SMILES, hydrogens last, machine-learned potential, ±0.4 kJ/mol)

**C[Si](C)(C)[C@@H]1CC[C@H]2SCc3nnoc3[C@@H]12**

conformer  shape              ΔE (kJ/mol)
1          C1-Si2-C5-C6 63°   0.0
2          C1-Si2-C5-C6 176°  0.6

**C[Si](C)(C)[C@@H]1CCC[C@H](Br)C1**

conformer  shape                                                          ΔE (kJ/mol)
1          C1-Si2-C5-C6 63°; Si2 on C5 equatorial; Br10 on C9 equatorial  0.0
2          C1-Si2-C5-C6 -172°                                             24.7
3          C1-Si2-C5-C6 -65°                                              27.9

**C[Si](C)(C)[C@@H]1CCC[C@@H](Cl)O[C@]1(Cl)NCc1cncnn1**

conformer  shape                                                                                                                  ΔE (kJ/mol)
1          C1-Si2-C5-C6 -25°; O11-C12-N14-C15 49°; C12-N14-C15-C16 164°; N14-C15-C16-C17 159°                                     0.0
2          C1-Si2-C5-C6 -28°; O11-C12-N14-C15 171°; C12-N14-C15-C16 175°; N14-C15-C16-C17 -9°                                     1.0
3          C1-Si2-C5-C6 92°; O11-C12-N14-C15 54°; C12-N14-C15-C16 -153°; N14-C15-C16-C17 -161°; hydrogen bond N14-H···N21 2.12 Å  1.4
4          C1-Si2-C5-C6 52°; O11-C12-N14-C15 48°; C12-N14-C15-C16 166°; N14-C15-C16-C17 -92°                                      6.2
5          C1-Si2-C5-C6 -70°; O11-C12-N14-C15 44°; C12-N14-C15-C16 168°; N14-C15-C16-C17 -86°                                     10.9